Reaction enthalpies from bond strengths, computed (isolated molecules, 298.15 K, bond dissociation enthalpies in kJ/mol, ±2 kJ/mol)

O=Cc1cc(F)ccn1 + chloromethane (CCl) → methane (C) + O=Cc1nccc(F)c1Cl
Broken: H-C in O=Cc1cc(F)ccn1 493.0, C-Cl in chloromethane (CCl) 349.7
Formed: H-C in methane (C) 438.0, C-Cl in O=Cc1nccc(F)c1Cl 394.0
ΔH = 842.7 - 832.0 = 10.7 kJ/mol

O=[N+]([O-])c1ccncc1 + hydrogen chloride (Cl) → O=[N+]([O-])c1ccncc1Cl + hydrogen ([H][H])
Broken: C-H in O=[N+]([O-])c1ccncc1 486.5, Cl-H in hydrogen chloride (Cl) 431.1
Formed: C-Cl in O=[N+]([O-])c1ccncc1Cl 389.1, H-H in hydrogen ([H][H]) 435.4
ΔH = 917.6 - 824.5 = 93.1 kJ/mol

OCc1ccnc(S)c1 + methane (C) → Cc1ccnc(S)c1 + methanol (CO)
Broken: C-C in OCc1ccnc(S)c1 414.4, C-H in methane (C) 438.0
Formed: C-C in Cc1ccnc(S)c1 434.0, C-H in methanol (CO) 401.6
ΔH = 852.4 - 835.6 = 16.8 kJ/mol

Sc1ccnc(Br)c1 + hydrogen chloride (Cl) → Sc1cc(Cl)nc(Br)c1 + hydrogen ([H][H])
Broken: C-H in Sc1ccnc(Br)c1 453.6, Cl-H in hydrogen chloride (Cl) 431.1
Formed: C-Cl in Sc1cc(Cl)nc(Br)c1 388.4, H-H in hydrogen ([H][H]) 435.4
ΔH = 884.7 - 823.8 = 60.9 kJ/mol